Reaction enthalpies from bond strengths (calculated, isolated molecules, 298.15 K, bond dissociation enthalpies in kJ/mol, from a machine-learned potential, ±2 kJ/mol):

NCc1cc([N+](=O)[O-])n[nH]1 + CCl -> CCN + O=[N+]([O-])c1cc(Cl)[nH]n1
Broken: C-C in NCc1cc([N+](=O)[O-])n[nH]1 444.0, C-Cl in CCl 349.7
Formed: C-C in CCN 345.1, C-Cl in O=[N+]([O-])c1cc(Cl)[nH]n1 418.9
ΔH = 793.7 - 764.0 = 29.7 kJ/mol

Nc1cc(C(=O)O)n[nH]1 + S -> O=C(O)c1cc(S)[nH]n1 + N
Broken: C-N in Nc1cc(C(=O)O)n[nH]1 461.7, S-H in S 380.5
Formed: C-S in O=C(O)c1cc(S)[nH]n1 395.5, N-H in N 448.6
ΔH = 842.2 - 844.1 = -1.9 kJ/mol